# Calculated dissociation curves of O=C(O)/C=C/Cl and toluene (Cc1ccccc1), H···C (gas phase, molecules kept rigid in the shapes that they have in contact, zero with the same shapes far apart, machine-learned potential, ±0.4 kJ/mol)

distance (Å): energy (kJ/mol)
- 2.00: -15
- 2.20: -25
- 2.40: -27
- 2.60: -26
- 2.80: -23
- 3.10: -18
- 3.40: -14
- 3.90: -9
- 4.40: -6
- 5.40: -2
- 6.40: -1
- 8.40: 0